## Calculated proton affinities (isolated molecules, 298.15 K, ±0.5 kcal/mol)

### CP(C)c1cncnn1

ion formed	atom	proton affinity (kcal/mol)
C[PH+](C)c1cncnn1	P	217.4
CP(C)c1cnc[nH+]n1	N	214.9
CP(C)c1cncn[nH+]1	N	213.7
CP(C)c1c[nH+]cnn1	N	203.2

### C=CC(C)(C)CO

ion formed	atom	proton affinity (kcal/mol)
C=CC(C)(C)C[OH2+]	O	193.8

### CC(=O)C=C(O)N(C)C

ion formed	atom	proton affinity (kcal/mol)
CC(=[OH+])C=C(O)N(C)C	O	217.7
CC(=O)C=C(O)[NH+](C)C	N	210.1

### CCOC(=O)CC(C)C

ion formed	atom	proton affinity (kcal/mol)
CCOC(=[OH+])CC(C)C	O	203.2
CC[OH+]C(=O)CC(C)C	O	184.4